# Deprotonation enthalpies of CC(=O)OC(Cc1ccc(C)cc1)c1ccco1, computed (isolated molecules, 298.15 K, ±0.7 kcal/mol)

{"ion_formed": "[CH2-]C(=O)OC(Cc1ccc(C)cc1)c1ccco1", "atom": "C", "deprotonation_enthalpy_kcal_per_mol": 364.1}